# Geometry (computed, gas phase, Å, at the energy minimum)

29
C11H13F3O2
H 0.28 1.91 2.69
C 0.77 -0.02 -0.09
H -1.97 -1.09 -1.80
C 0.93 1.51 1.91
C 0.96 -2.99 -1.41
F -1.14 3.67 1.03
H 1.39 -3.66 -2.15
C 0.13 0.80 0.86
C 0.01 -0.70 -1.06
H 2.67 -0.61 -0.92
H 1.53 -1.23 -2.49
C -2.02 0.26 -0.14
H -3.10 0.38 -0.13
O -1.91 1.71 1.76
H 1.65 0.84 2.37
F -2.77 3.57 2.43
H 2.58 -0.72 0.83
H -0.61 -3.06 -0.27
C 0.63 -1.65 -2.05
C 2.27 -0.14 -0.04
F -3.07 3.01 0.37
H -0.08 -1.83 -2.86
H 1.70 -2.85 -0.61
O -0.19 -3.65 -0.90
C -1.25 0.93 0.80
C -1.38 -0.55 -1.06
H 2.73 0.85 0.06
H 1.49 2.35 1.48
C -2.22 2.97 1.39
SMILES: Cc1c(CCO)ccc(OC(F)(F)F)c1C

35
C14H16N4O
H 4.28 -0.78 2.06
H -1.32 1.99 3.03
C 0.85 -1.63 -0.33
H 2.73 1.54 1.79
N 0.11 0.77 -4.09
C -0.93 0.03 0.28
C 0.86 -0.35 1.86
N -4.11 -0.83 -3.33
C -1.57 -0.26 -1.06
H 0.19 -2.49 -0.46
H -1.52 -1.33 -1.25
H -3.59 -0.25 -0.28
N 0.47 1.79 -3.23
H 2.22 -0.94 3.39
C 0.26 -0.63 0.63
C -0.09 1.54 -2.08
C 3.37 -0.29 1.71
H 2.18 -2.05 2.02
H -1.10 -0.95 -3.80
H -2.41 1.49 0.88
C 0.28 0.60 2.71
H 1.81 -2.01 0.02
C -3.66 -0.38 -2.36
H -0.00 2.14 -1.19
H -3.15 1.23 -1.14
C -0.89 1.26 2.36
C -1.49 0.97 1.14
C -0.65 -0.05 -3.42
C -3.05 0.15 -1.14
C 2.15 -0.99 2.30
N -0.81 0.38 -2.13
H 3.35 -0.33 0.62
H 1.02 -1.19 -1.31
H 0.76 0.81 3.66
O 3.47 1.06 2.15
SMILES: Cc1c(CCO)cccc1[C@@H](CC#N)n1cnnc1

37
C13H20BrN3
H 2.40 3.38 -0.95
H -0.17 1.01 -2.31
H 1.73 5.01 -0.88
H 0.33 4.53 -2.89
H 0.07 1.97 0.59
H -0.74 5.38 -0.79
C 0.23 3.45 -1.03
H -0.65 -6.57 2.13
C 0.50 -2.94 0.88
C 0.21 -4.25 1.20
H 2.59 -2.72 1.23
C -1.08 -4.64 1.62
C 1.59 3.98 -0.55
C -0.13 0.95 -1.23
Br 1.56 -5.58 1.11
H -1.86 4.00 -0.81
H -2.62 -1.79 1.53
H -0.77 3.15 -2.94
N -0.22 -0.36 -0.75
H 1.90 -1.48 0.17
C 1.87 -2.53 0.44
H 0.98 2.89 -3.00
C 0.19 3.50 -2.56
C -0.88 4.34 -0.47
N -1.40 -5.94 1.89
H -0.87 4.33 0.62
H 2.18 -3.12 -0.42
C 0.04 2.05 -0.50
C -1.79 -2.48 1.42
N -2.06 -3.75 1.73
H -1.25 0.00 1.06
C -0.56 -2.01 1.00
H -0.82 -0.95 -1.30
H 0.50 -0.15 1.18
C -0.39 -0.56 0.68
H -2.26 -6.06 2.40
H 1.65 3.95 0.54
SMILES: Cc1c(CN/C=C/C(C)(C)C)cnc(N)c1Br

30
C11H16NOP
H 2.12 2.29 -2.47
H 1.71 -0.83 1.34
H 0.39 2.90 -1.27
H 3.47 -0.53 -2.08
H -1.77 -1.04 2.53
H -3.24 -0.46 1.74
C 2.76 2.29 -1.59
H 3.80 2.18 -1.91
C 2.46 -0.46 -1.68
C -0.07 0.08 0.57
H -1.98 -4.12 0.74
P 2.41 0.90 -0.44
H 1.76 -0.28 -2.50
C -1.90 -3.27 1.43
H -2.55 -2.11 -0.10
C -2.22 -0.83 1.56
H 0.68 -1.94 0.45
H 2.67 3.25 -1.08
O -1.52 -3.40 2.58
C -1.48 2.27 -0.46
C -0.12 2.14 -0.69
H -2.02 3.12 -0.85
H 2.22 -1.41 -1.21
C -2.14 1.30 0.27
C 0.68 -1.10 1.14
C 0.60 1.05 -0.19
N -2.28 -2.10 0.86
H -3.21 1.39 0.45
C -1.45 0.21 0.79
H 0.23 -1.45 2.07
SMILES: Cc1c(CNC=O)cccc1P(C)C

38
C12H14BN3O7S
O -1.20 -0.89 -4.34
O 2.41 0.72 -0.05
H 1.12 -2.67 1.21
C 0.59 -1.57 -1.02
N 1.58 -1.42 2.79
C -0.34 -0.81 -0.10
O -1.43 1.78 -3.86
H 1.44 2.17 2.70
C -1.95 0.99 0.26
C 2.28 0.74 1.28
N 1.85 1.89 -0.56
H 1.22 -0.94 3.60
C 1.67 1.87 1.70
S 2.88 -0.67 2.18
N -1.27 1.64 -2.47
H -2.40 2.26 -1.05
H 1.57 -1.70 -0.57
C -1.18 0.21 -0.62
H -2.36 -1.85 -1.59
O 3.59 -0.15 3.29
O 3.45 -1.53 1.21
H -0.90 -0.03 -4.65
H 0.19 -2.56 -1.27
H -2.64 1.26 2.26
C 1.41 2.55 0.48
H 0.93 3.50 0.32
C 0.58 -2.06 1.93
H 0.02 -2.74 2.57
C -2.00 0.67 1.61
C -0.36 -1.07 1.27
C -1.28 0.41 -2.09
O -2.69 2.04 -0.16
H 0.75 -1.03 -1.96
O -2.17 -1.94 -2.52
H -1.33 2.72 -3.99
B -1.55 -0.85 -3.04
C -1.22 -0.35 2.10
H -1.26 -0.59 3.16
SMILES: Cc1c(CNS(=O)(=O)c2ccno2)ccc(O)c1/C(=N/O)B(O)O

38
C12H14BN3O7S
C 1.47 1.59 0.71
O -1.68 -0.49 2.99
C 0.35 1.07 -0.15
H 2.50 1.34 -1.99
C 0.61 0.49 -1.40
S 2.77 -2.11 -1.26
C 0.19 -3.25 -0.85
O 3.80 -2.65 -0.44
C -1.32 1.70 1.65
C -0.96 1.12 0.33
N -1.32 2.97 1.87
N -0.29 -2.25 1.11
H -0.24 -0.47 -3.12
H 2.29 1.98 0.10
H 1.98 -0.01 -2.97
O 2.57 -2.50 -2.61
H 3.21 -0.19 -0.28
H -1.20 -0.94 2.29
O -3.25 0.67 0.09
H 1.87 0.79 1.34
C -0.74 -3.06 0.20
C -1.75 0.03 -1.69
N 2.91 -0.51 -1.20
C -0.45 -0.02 -2.15
H 0.11 -3.84 -1.75
H -1.00 4.63 1.10
C -2.00 0.59 -0.44
O 0.99 -1.88 0.70
H -2.44 2.43 3.76
B -1.82 0.85 2.89
H -1.73 -3.47 0.31
H 1.14 2.38 1.36
O -2.42 1.49 3.93
C 1.24 -2.48 -0.47
H -2.57 -0.36 -2.28
O -0.91 3.73 0.77
C 2.01 0.37 -1.95
H -3.88 0.26 -0.51
SMILES: Cc1c(CNS(=O)(=O)c2ccno2)ccc(O)c1/C(=N\O)B(O)O